# Bond lengths and angles of COC(=O)[C@@H]1[C@@H]2CCC[C@H]2[C@H]1NC(=O)NCOc1ccncc1 (computed, gas phase, atoms numbered as in the SMILES, hydrogens last)

bond: length (Å)
C1-O2: 1.433
O2-C3: 1.352
C3=O4: 1.203
C3-C5: 1.495
C5-C6: 1.547
C6-C7: 1.514
C7-C8: 1.575
C8-C9: 1.577
C9-C10: 1.514
C10-C11: 1.550
C11-N12: 1.435
N12-C13: 1.367
C13=O14: 1.221
C13-N15: 1.376
N15-C16: 1.429
C16-O17: 1.425
O17-C18: 1.358
C18:C19: 1.393
C19:C20: 1.385
C20:N21: 1.339
N21:C22: 1.333
C22:C23: 1.393
C11-C5: 1.597
C23:C18: 1.391
C10-C6: 1.509

angle: value (degrees)
C1-O2-C3: 114.6
O2-C3-O4: 123.3
O2-C3-C5: 109.3
O4-C3-C5: 127.4
C3-C5-C6: 118.4
C3-C5-C11: 110.7
C6-C5-C11: 86.1
C5-C6-C7: 140.1
C5-C6-C10: 88.8
C7-C6-C10: 102.9
C6-C7-C8: 99.5
C7-C8-C9: 108.8
C8-C9-C10: 99.5
C9-C10-C11: 138.8